# Geometry of COc1nncnc1C=O, C5H5N3O2 (computed, gas phase, Å, at the energy minimum)

15
COc1nncnc1C=O C5H5N3O2
H 2.010 1.744 -2.086
C 0.030 -0.906 0.767
C -2.172 -0.539 1.101
H 0.995 -2.504 1.854
C 1.008 1.623 -1.692
N -1.122 0.845 -0.378
O 2.335 -1.569 0.656
N -2.237 0.479 0.261
O 1.109 0.525 -0.774
H -3.092 -0.807 1.597
H 0.303 1.390 -2.485
C -0.003 0.178 -0.146
N -1.076 -1.257 1.390
H 0.680 2.521 -1.177
C 1.232 -1.724 1.114

Rotational constants (GHz): 1.764, 1.530, 0.824